# Isomers of C15H23N3O3S (calculated, gas phase, 298.15 K, ±1.3 kJ/mol)

isomer: ΔH relative to the lowest isomer listed (kJ/mol)
- CCNC[C@@]1(SC)CC[C@H]([C@@H](O)c2cncc(C(=O)O)n2)C1: 0
- CCNC[C@@]1(SC)CC[C@H]([C@H](O)c2cncc(C(=O)O)n2)C1: 4
- CCNC[C@@]1(SC)CC[C@@H]([C@H](O)c2cncc(C(=O)O)n2)C1: 12
- CCNC[C@@]1(SC)CC[C@@H]([C@@H](O)c2cncc(C(=O)O)n2)C1: 13